Calculated tautomers (gas phase, 298.15 K, ±0.5 kcal/mol)

tautomer A	tautomer B	ΔH (A to B) (kcal/mol)	ΔG (A to B) (kcal/mol)
C=CCCNC(O)=CP(C)C	C=CCCNC(=O)CP(C)C	-19.2	-19.8
C=CCCN=C(O)CP(C)C	C=CCCNC(=O)CP(C)C	-14.7	-14.7
C=C(O)C1CCCC(=CO)O1	CC(=O)C1CCCC(C=O)O1	-15.5	-16.6
C=C(O)C1CCCC(C=O)O1	CC(=O)C1CCCC(C=O)O1	-13.2	-13.7
CC(O)=C1CCCC(C=O)O1	CC(=O)C1CCCC(C=O)O1	-8.1	-8.3
CC(=O)C1CCCC(=CO)O1	CC(=O)C1CCCC(C=O)O1	-5.1	-5.5
CCC=CC(O)=CC(=O)OC	CCC=CC(=O)CC(=O)OC	3.7	2.8
CC=CCC(=O)CC(=O)OC	CCC=CC(=O)CC(=O)OC	-1.6	-1.2
CC(O)=C(O)OCc1ccccc1	CC(O)C(=O)OCc1ccccc1	-26.9	-26.2
C=C(O)C(O)OCc1ccccc1	CC(O)C(=O)OCc1ccccc1	-25.6	-25.7
CC(=O)C(O)OCc1ccccc1	CC(O)C(=O)OCc1ccccc1	-13.8	-12.9
CC(O)=CC(C)CF	CC(=O)CC(C)CF	-9.9	-10.7
C=C(O)CC(C)CF	CC(=O)CC(C)CF	-11.9	-12.6
CN=C(NO)c1nc[nH]n1	CNC(=NO)c1nnc[nH]1	-6.8	-7.1
CNC(N=O)c1nnc[nH]1	CNC(=NO)c1nnc[nH]1	-27.5	-27.2
CN=C(NO)c1nnc[nH]1	CNC(=NO)c1nnc[nH]1	-10.4	-10.6
CNC(NO)=C1N=CN=N1	CNC(=NO)c1nnc[nH]1	-10.3	-10.5
CC(C)(C)C=C(O)OCS(C)(=O)=O	CC(C)(C)CC(=O)OCS(C)(=O)=O	-25.2	-25.2
CC=C1N=C(C2CC2)C=CN1	CCc1nccc(C2CC2)n1	-23.3	-22.6
CC=C1N=CC=C(C2CC2)N1	CCc1nccc(C2CC2)n1	-26.0	-25.3